Bond strengths (calculated, isolated molecules, 298.15 K, ±2 kJ/mol)

CS(=O)(=O)CCc1cccc(C=O)c1:

| bond | radicals formed | bond dissociation enthalpy (kJ/mol) |
| --- | --- | --- |
| C-H | CS(=O)(=O)CCc1[c]c(C=O)ccc1 + [H] | 479.1 |
| C-H | CS(=O)(=O)CCc1cc[c]c(C=O)c1 + [H] | 476.0 |
| C-H | CS(=O)(=O)CCc1c[c]cc(C=O)c1 + [H] | 473.6 |
| C-H | CS(=O)(=O)CCc1[c]ccc(C=O)c1 + [H] | 472.0 |
| C-H | [CH2]S(=O)(=O)CCc1cccc(C=O)c1 + [H] | 437.7 |
| C-C | [CH2]CS(C)(=O)=O + O=Cc1c[c]ccc1 | 431.2 |
| C-H | CS(=O)(=O)[CH]Cc1cccc(C=O)c1 + [H] | 420.3 |
| C-C | CS(=O)(=O)CCc1c[c]ccc1 + [CH]=O | 414.2 |
| C-H | CS(=O)(=O)CCc1cccc([C]=O)c1 + [H] | 381.6 |
| C-H | CS(=O)(=O)C[CH]c1cccc(C=O)c1 + [H] | 373.5 |
| C-C | [CH2]S(C)(=O)=O + [CH2]c1cccc(C=O)c1 | 341.6 |
| C-S | C[S](=O)=O + [CH2]Cc1cccc(C=O)c1 | 307.0 |
| C-S | [CH3] + O=Cc1cccc(CC[S](=O)=O)c1 | 301.4 |

CC(C)CC(=O)c1cccc(CO)c1:

| bond | radicals formed | bond dissociation enthalpy (kJ/mol) |
| --- | --- | --- |
| C-H | CC(C)CC(=O)c1cc[c]c(CO)c1 + [H] | 472.0 |
| C-H | CC(C)CC(=O)c1c[c]cc(CO)c1 + [H] | 471.6 |
| C-H | CC(C)CC(=O)c1[c]c(CO)ccc1 + [H] | 469.5 |
| C-H | CC(C)CC(=O)c1[c]ccc(CO)c1 + [H] | 468.0 |
| O-H | CC(C)CC(=O)c1cccc(C[O])c1 + [H] | 439.4 |
| C-H | [CH2]C(C)CC(=O)c1cccc(CO)c1 + [H] | 425.7 |
| C-C | CC(C)CC(=O)c1c[c]ccc1 + [CH2]O | 415.1 |
| C-C | CC(C)C[C]=O + OCc1c[c]ccc1 | 408.9 |
| C-H | C[C](C)CC(=O)c1cccc(CO)c1 + [H] | 404.5 |
| C-H | CC(C)[CH]C(=O)c1cccc(CO)c1 + [H] | 384.9 |
| C-C | [CH3] + C[CH]CC(=O)c1cccc(CO)c1 | 369.6 |
| C-C | [CH2]C(C)C + O=[C]c1cccc(CO)c1 | 353.9 |
| C-H | CC(C)CC(=O)c1cccc([CH]O)c1 + [H] | 347.7 |
| C-C | C[CH]C + [CH2]C(=O)c1cccc(CO)c1 | 345.9 |
| C-O | [CH2]c1cccc(C(=O)CC(C)C)c1 + [OH] | 341.2 |

CC(C)(C)c1cccc(S(=O)(=O)NC[N+](=O)[O-])c1:

| bond | radicals formed | bond dissociation enthalpy (kJ/mol) |
| --- | --- | --- |
| C-H | CC(C)(C)c1cc[c]c(S(=O)(=O)NC[N+](=O)[O-])c1 + [H] | 481.7 |
| C-H | CC(C)(C)c1c[c]cc(S(=O)(=O)NC[N+](=O)[O-])c1 + [H] | 472.8 |
| C-H | CC(C)(C)c1[c]c(S(=O)(=O)NC[N+](=O)[O-])ccc1 + [H] | 472.2 |
| C-H | CC(C)(C)c1[c]ccc(S(=O)(=O)NC[N+](=O)[O-])c1 + [H] | 468.2 |
| N-H | CC(C)(C)c1cccc(S(=O)(=O)[N]C[N+](=O)[O-])c1 + [H] | 451.9 |
| C-H | [CH2]C(C)(C)c1cccc(S(=O)(=O)NC[N+](=O)[O-])c1 + [H] | 429.3 |
| C-C | C[C](C)C + O=[N+]([O-])CNS(=O)(=O)c1c[c]ccc1 | 423.2 |
| C-N | CC(C)(C)c1cccc(S([NH])(=O)=O)c1 + [CH2][N+](=O)[O-] | 383.6 |
| C-H | CC(C)(C)c1cccc(S(=O)(=O)N[CH][N+](=O)[O-])c1 + [H] | 380.7 |
| C-S | CC(C)(C)c1c[c]ccc1 + O=[N+]([O-])CN[S](=O)=O | 371.9 |
| C-C | [CH3] + C[C](C)c1cccc(S(=O)(=O)NC[N+](=O)[O-])c1 | 319.9 |
| N-S | CC(C)(C)c1cccc([S](=O)=O)c1 + [NH]C[N+](=O)[O-] | 312.4 |
| C-N | [CH2]NS(=O)(=O)c1cccc(C(C)(C)C)c1 + O=[N+][O-] | 244.6 |